Proton affinities (computed, gas phase, 298.15 K, machine-learned potential, ±0.5 kcal/mol):

C=CC(Cc1ccccc1)S(C)=O:

| ion formed | atom | proton affinity (kcal/mol) |
| --- | --- | --- |
| C=CC(Cc1ccccc1)S(C)=[OH+] | O | 218.7 |

C=CC(N(C)C)S(C)=O:

| ion formed | atom | proton affinity (kcal/mol) |
| --- | --- | --- |
| C=CC([NH+](C)C)S(C)=O | N | 231.4 |

C=CC(N)S(C)=O:

| ion formed | atom | proton affinity (kcal/mol) |
| --- | --- | --- |
| C=CC(N)S(C)=[OH+] | O | 219.1 |
| C=CC([NH3+])S(C)=O | N | 216.2 |

C=CC(NC(C)=O)S(C)=O:

| ion formed | atom | proton affinity (kcal/mol) |
| --- | --- | --- |
| C=CC(NC(C)=O)S(C)=[OH+] | O | 222.3 |
| C=CC(NC(C)=[OH+])S(C)=O | O | 220.6 |

C=CC(OC(F)(F)F)S(C)=O:

| ion formed | atom | proton affinity (kcal/mol) |
| --- | --- | --- |
| C=CC(OC(F)(F)F)S(C)=[OH+] | O | 207.1 |

C=CC(OC)S(C)=O:

| ion formed | atom | proton affinity (kcal/mol) |
| --- | --- | --- |
| C=CC(OC)S(C)=[OH+] | O | 214.9 |

C=CC(S(C)=O)C(C)(C)C:

| ion formed | atom | proton affinity (kcal/mol) |
| --- | --- | --- |
| C=CC(S(C)=[OH+])C(C)(C)C | O | 218.1 |

C=CC(S(C)=O)C(F)(F)F:

| ion formed | atom | proton affinity (kcal/mol) |
| --- | --- | --- |
| C=CC(S(C)=[OH+])C(F)(F)F | O | 206.8 |

C=CC([N+](=O)[O-])S(C)=O:

| ion formed | atom | proton affinity (kcal/mol) |
| --- | --- | --- |
| C=CC([N+](=O)[O-])S(C)=[OH+] | O | 204.8 |

C=CC(c1ccc(F)cc1)S(C)=O:

| ion formed | atom | proton affinity (kcal/mol) |
| --- | --- | --- |
| C=CC(c1ccc(F)cc1)S(C)=[OH+] | O | 215.1 |

C=CC(c1ccc(OC)cc1)S(C)=O:

| ion formed | atom | proton affinity (kcal/mol) |
| --- | --- | --- |
| C=CC(c1ccc(OC)cc1)S(C)=[OH+] | O | 221.2 |
| C=CC(c1ccc([OH+]C)cc1)S(C)=O | O | 188.5 |

C=CC(c1ccc([N+](=O)[O-])cc1)S(C)=O:

| ion formed | atom | proton affinity (kcal/mol) |
| --- | --- | --- |
| C=CC(c1ccc([N+](=O)[O-])cc1)S(C)=[OH+] | O | 211.7 |